Reaction enthalpies from bond strengths, computed (gas phase, 298.15 K, bond dissociation enthalpies in kcal/mol, from a machine-learned potential, ±0.6 kcal/mol):

NC(=O)c1cccc2cccc(F)c12 + CCl (chloromethane) -> Cc1cccc2cccc(F)c12 + NC(=O)Cl: ΔH -7.0 kcal/mol
  broken: C-C in NC(=O)c1cccc2cccc(F)c12 96.4, C-Cl in CCl (chloromethane) 83.6
  formed: C-C in Cc1cccc2cccc(F)c12 102.6, C-Cl in NC(=O)Cl 84.4